Computed vibrations (gas phase, harmonic):

CS[N@]1C[C@H]1C1CC1, C6H11NS:

Frequencies (harmonic, cm-1): 44, 86, 114, 174, 203, 237, 314, 373, 446, 513, 688, 740, 753, 796, 830, 864, 909, 923, 976, 980, 1005, 1049, 1054, 1087, 1109, 1122, 1133, 1141, 1165, 1206, 1223, 1258, 1350, 1387, 1439, 1462, 1464, 1491, 1501, 1513, 3042, 3119, 3133, 3136, 3145, 3146, 3150, 3164, 3215, 3235, 3248
Zero-point energy: 4.393 eV
Entropy at 298.15 K (vibrations below 60 cm^-1 counted as 60): 391.9 J/(mol K)
Rotational constants (GHz): 3.086, 1.171, 0.949

CS[N@]1C[C@@H]1C1CC1, C6H11NS:

Frequencies (harmonic, cm-1): 49, 64, 152, 164, 189, 255, 298, 348, 434, 546, 613, 746, 754, 807, 828, 853, 919, 935, 976, 983, 991, 1013, 1052, 1074, 1084, 1115, 1130, 1164, 1203, 1224, 1235, 1274, 1322, 1349, 1462, 1466, 1474, 1492, 1507, 1523, 3042, 3111, 3131, 3135, 3141, 3144, 3148, 3194, 3209, 3229, 3243
Zero-point energy: 4.389 eV
Entropy at 298.15 K (vibrations below 60 cm^-1 counted as 60): 393.7 J/(mol K)
Rotational constants (GHz): 2.753, 1.250, 0.977

OCCC1C=COC=C1, C7H10O2:

Frequencies (harmonic, cm-1): 60, 70, 161, 229, 272, 366, 407, 461, 478, 496, 647, 666, 756, 782, 821, 891, 912, 930, 948, 958, 991, 1012, 1068, 1074, 1119, 1135, 1201, 1238, 1241, 1300, 1321, 1362, 1385, 1402, 1412, 1436, 1447, 1475, 1514, 1675, 1736, 2990, 3018, 3027, 3078, 3104, 3186, 3188, 3229, 3237, 3814
Zero-point energy: 4.384 eV
Entropy at 298.15 K (vibrations below 60 cm^-1 counted as 60): 379.7 J/(mol K)
Rotational constants (GHz): 2.644, 1.314, 1.162

OCCc1cccc2[nH]ncc12, C9H10N2O:

Frequencies (harmonic, cm-1): 42, 85, 146, 192, 224, 266, 312, 352, 419, 439, 461, 500, 557, 596, 636, 671, 676, 760, 795, 851, 861, 877, 903, 938, 955, 980, 1014, 1074, 1090, 1107, 1115, 1176, 1206, 1224, 1228, 1268, 1302, 1337, 1361, 1387, 1395, 1424, 1427, 1453, 1484, 1506, 1516, 1552, 1638, 1663, 3014, 3045, 3101, 3109, 3180, 3193, 3208, 3251, 3696, 3808
Zero-point energy: 4.900 eV
Entropy at 298.15 K (vibrations below 60 cm^-1 counted as 60): 411.3 J/(mol K)
Rotational constants (GHz): 1.514, 0.784, 0.578

c1ccc2nc(Sc3cc[nH]c3)cnc2c1, C12H9N3S:

Frequencies (harmonic, cm-1): 24, 50, 60, 94, 178, 186, 271, 273, 285, 395, 415, 450, 486, 513, 519, 529, 539, 604, 634, 644, 658, 670, 722, 775, 781, 805, 809, 872, 885, 887, 900, 937, 944, 975, 980, 1002, 1031, 1062, 1093, 1111, 1143, 1156, 1174, 1228, 1234, 1267, 1280, 1305, 1352, 1399, 1403, 1437, 1465, 1495, 1519, 1526, 1570, 1584, 1611, 1657, 3186, 3194, 3197, 3207, 3213, 3257, 3273, 3278, 3685
Zero-point energy: 5.105 eV
Entropy at 298.15 K (vibrations below 60 cm^-1 counted as 60): 467.6 J/(mol K)
Rotational constants (GHz): 1.533, 0.240, 0.218

O=C(Oc1ccncn1)[C@H]1CC[C@@H]2CCCS[C@H]2CC1, C15H20N2O2S:

Frequencies (harmonic, cm-1): 17, 22, 40, 50, 78, 100, 142, 144, 179, 212, 230, 271, 277, 306, 308, 336, 365, 380, 386, 398, 412, 426, 493, 510, 554, 564, 608, 676, 696, 708, 717, 764, 798, 803, 823, 841, 851, 861, 873, 906, 912, 927, 946, 980, 1000, 1004, 1012, 1019, 1031, 1052, 1060, 1085, 1096, 1107, 1116, 1122, 1143, 1155, 1168, 1177, 1196, 1218, 1231, 1237, 1252, 1274, 1283, 1284, 1293, 1321, 1332, 1335, 1339, 1342, 1355, 1374, 1379, 1386, 1389, 1398, 1402, 1420, 1426, 1470, 1484, 1490, 1493, 1496, 1503, 1505, 1505, 1616, 1622, 1818, 3005, 3006, 3016, 3024, 3030, 3035, 3037, 3038, 3039, 3048, 3062, 3069, 3077, 3079, 3086, 3091, 3106, 3187, 3198, 3254
Zero-point energy: 9.186 eV
Entropy at 298.15 K (vibrations below 60 cm^-1 counted as 60): 566.8 J/(mol K)
Rotational constants (GHz): 0.934, 0.117, 0.113